**Calculated electron affinities of radicals (gas phase, 298.15 K, ±0.5 kcal/mol)**

radical,anion,electron affinity (kcal/mol)
[C]#CCSSC,[C-]#CCSSC,76.9
[C]#CCSSCCC,[C-]#CCSSCCC,78.0
[C]#CCSSCOC,[C-]#CCSSCOC,79.1